**Reaction thermochemistry, computed (gas phase, 298.15 K, machine-learned potential, ±2 kJ/mol)**

reaction,ΔH (kJ/mol)
[SiH3]c1cccc(Cl)c1 + hydrogen chloride (Cl) -> silylbenzene ([SiH3]c1ccccc1) + chlorine (ClCl),123
Fc1nc(F)c(Cl)o1 + hydrogen chloride (Cl) -> Fc1coc(F)n1 + chlorine (ClCl),96
N#CCC(Cl)=CCCCl -> N#CC=C=CCCCl + hydrogen chloride (Cl),111
NC(S)Cl + hydrogen chloride (Cl) -> NCS + chlorine (ClCl),129
Cc1nnon1 + fluoroform (FC(F)F) -> FC(F)(F)c1nnon1 + methane (C),36
OC(Cl)(Br)CCl + hydrogen chloride (Cl) -> OC(Br)CCl + chlorine (ClCl),112
O=C(O)C1CC(C(=O)O)C1 + water (O) -> O=CC1CC(C(=O)O)C1 + hydrogen peroxide (OO),370
propyne (C#CC) + CC=COCBr -> C#CCC=COCBr + methane (C),-4
CC[SiH2]OCC(O)C#N -> CC[SiH2]OCC=O + hydrogen cyanide (C#N),66
acetonitrile (CC#N) + COCO -> N#CCOCO + methane (C),1
ClC12CCCNC1S2 + hydrogen chloride (Cl) -> C1CNC2SC2C1 + chlorine (ClCl),121
propargylacetylene (C#CCC#C) + CC[N+](=O)[O-] -> C#CCC#CC[N+](=O)[O-] + methane (C),-3